Computed conformers (isolated molecules, atoms numbered as in the SMILES, hydrogens last, from a machine-learned potential, ±0.4 kJ/mol)

CC(=O)/C=C\c1cccc(CCl)c1:

conformer: shape | relative energy (kJ/mol)
1: C1-C2-C4-C5 38°; C4-C5-C6-C7 -140°; C9-C10-C11-Cl12 96° | 0.0
2: C1-C2-C4-C5 56°; C4-C5-C6-C7 -145°; C9-C10-C11-Cl12 -83° | 1.9
3: C1-C2-C4-C5 -55°; C4-C5-C6-C7 -37°; C9-C10-C11-Cl12 -85° | 2.2
4: C1-C2-C4-C5 24°; C4-C5-C6-C7 56°; C9-C10-C11-Cl12 -91° | 3.1

CC(=O)/C=C/c1cccc(CO)c1:

1: C1-C2-C4-C5 0°; C4-C5-C6-C7 1°; C9-C10-C11-O12 -137°; C10-C11-O12-H24 59° | 0.0
2: C1-C2-C4-C5 -179°; C4-C5-C6-C7 -179°; C9-C10-C11-O12 145°; C10-C11-O12-H24 -60° | 1.3
3: C1-C2-C4-C5 180°; C4-C5-C6-C7 -1°; C9-C10-C11-O12 -43°; C10-C11-O12-H24 -58° | 1.8
4: C1-C2-C4-C5 0°; C4-C5-C6-C7 2°; C9-C10-C11-O12 -17°; C10-C11-O12-H24 175° | 3.6
5: C1-C2-C4-C5 -180°; C4-C5-C6-C7 1°; C9-C10-C11-O12 -7°; C10-C11-O12-H24 176° | 4.5